**Bond strengths of c1cc2c(s1)CCCC2 (computed, gas phase, 298.15 K, machine-learned potential, ±0.5 kcal/mol)**

{"bond": "C-H", "radicals_formed": "[c]1cc2c(s1)CCCC2 + [H] (hydrogen atom)", "bond_dissociation_enthalpy_kcal_per_mol": 117.4}
{"bond": "C-H", "radicals_formed": "[c]1csc2c1CCCC2 + [H] (hydrogen atom)", "bond_dissociation_enthalpy_kcal_per_mol": 114.9}
{"bond": "C-H", "radicals_formed": "[CH]1CCCc2ccsc21 + [H] (hydrogen atom)", "bond_dissociation_enthalpy_kcal_per_mol": 84.2}
{"bond": "C-H", "radicals_formed": "[CH]1CCc2ccsc2C1 + [H] (hydrogen atom)", "bond_dissociation_enthalpy_kcal_per_mol": 99.2}
{"bond": "C-H", "radicals_formed": "[CH]1CCc2sccc2C1 + [H] (hydrogen atom)", "bond_dissociation_enthalpy_kcal_per_mol": 99.0}
{"bond": "C-H", "radicals_formed": "[CH]1CCCc2sccc21 + [H] (hydrogen atom)", "bond_dissociation_enthalpy_kcal_per_mol": 87.2}